Enthalpies of isomers, computed (isolated molecules, 298.15 K, machine-learned potential, ±0.011 eV)

C11H9F3O2:

isomer,enthalpy above the lowest of these (eV)
O=CC/C(O)=C/c1ccc(C(F)(F)F)cc1,0.000
O=CC/C(O)=C\c1ccc(C(F)(F)F)cc1,0.097

C13H10FN:

isomer,enthalpy above the lowest of these (eV)
Fc1ccc(/C=C/c2ccncc2)cc1,0.000
Fc1ccc(/C=C\c2ccncc2)cc1,0.131